One bond to hydrogen stretched or pressed, calculated positions (Å) and forces (eV/Å, ±0.009). Atoms in the order of the SMILES, hydrogens last

molecule                               bond     relaxed length (Å)  length (Å)  force on H, away from its neighbour (eV/Å)  energy above the relaxed shape (eV)
CC(=O)C/C(=C/[SiH3])C1CC1              C10–H23  1.079               0.950       6.672                                       0.379
C=CCSC(=O)CC1CC1                       C10–H22  1.080               1.404       -4.698                                      1.030
O[C@@H](C[C@H]1CO1)[C@@H](O)Oc1ccccc1  C11–H25  1.078               0.949       6.833                                       0.391

CC(=O)C/C(=C/[SiH3])C1CC1:

atom  x (Å)   y (Å)   z (Å)   Fx (eV/Å)  Fy (eV/Å)  Fz (eV/Å)
C1    0.057   2.149   -1.597  -0.007     -0.027     -0.040
C2    1.266   1.512   -0.966  0.035      0.015      -0.019
O3    2.305   1.363   -1.570  -0.026     -0.002     0.020
C4    1.129   1.085   0.488   -0.010     0.004      0.014
C5    0.028   0.081   0.734   0.017      0.009      0.000
C6    -1.068  0.423   1.438   0.002      0.029      0.013
Si7   -2.509  -0.692  1.796   -0.020     0.001      -0.009
C8    0.187   -1.292  0.195   0.038      -0.003     0.003
C9    1.518   -1.860  -0.235  -0.041     0.043      0.005
C10   0.477   -1.573  -1.268  3.218      4.997      2.651
H11   -0.803  1.484   -1.513  0.008      0.006      -0.005
H12   0.260   2.377   -2.639  -0.001     -0.003     0.022
H13   -0.197  3.063   -1.061  -0.004     0.021      0.018
H14   0.909   1.981   1.071   0.000      -0.013     -0.009
H15   2.095   0.696   0.805   0.004      -0.002     0.001
H16   -1.112  1.442   1.814   -0.001     -0.019     -0.008
H17   -3.497  0.052   2.601   0.004      0.002      -0.002
H18   -2.096  -1.895  2.548   0.003      -0.007     0.006
H19   -3.160  -1.145  0.548   0.003      -0.001     0.008
H20   -0.480  -2.015  0.647   0.007      0.001      -0.016
H21   2.375   -1.206  -0.217  0.028      0.017      0.010
H22   1.718   -2.888  0.023   -0.005     -0.005     -0.007
H23   0.008   -2.301  -1.658  -3.298     -5.135     -2.698
H24   0.654   -0.741  -1.930  0.048      0.074      0.042

C=CCSC(=O)CC1CC1:

atom  x (Å)   y (Å)   z (Å)   Fx (eV/Å)  Fy (eV/Å)  Fz (eV/Å)
C1    0.616   1.045   -3.843  0.004      0.014      -0.022
C2    0.976   0.557   -2.657  0.007      0.002      0.026
C3    1.059   -0.903  -2.358  0.003      0.007      -0.005
S4    -0.124  -1.403  -1.079  0.002      -0.002     0.023
C5    0.781   -0.896  0.356   -0.009     -0.004     -0.016
O6    1.883   -0.404  0.303   0.008      0.006      0.003
C7    0.028   -1.101  1.650   -0.011     -0.037     0.027
C8    -0.318  0.238   2.253   -0.118     -0.118     -0.210
C9    -1.527  0.358   3.132   -0.138     -0.046     -0.136
C10   -1.533  0.964   1.753   -2.178     -2.014     -2.734
H11   0.362   0.390   -4.666  -0.005     0.004      0.003
H12   0.571   2.110   -4.021  -0.001     -0.016     0.001
H13   1.230   1.222   -1.841  -0.004     -0.003     -0.005
H14   0.828   -1.503  -3.236  -0.004     -0.005     -0.005
H15   2.043   -1.175  -1.981  0.007      0.000      0.001
H16   -0.881  -1.678  1.472   0.013      0.030      0.007
H17   0.674   -1.671  2.320   0.012      0.001      -0.002
H18   0.538   0.846   2.509   0.017      0.040      -0.040
H19   -1.473  1.025   3.979   -0.037     0.027      0.003
H20   -2.119  -0.532  3.289   0.022      -0.011     0.022
H21   -1.486  2.038   1.671   -0.168     -0.038     -0.216
H22   -2.301  0.329   0.764   2.578      2.165      3.277

O[C@@H](C[C@H]1CO1)[C@@H](O)Oc1ccccc1:

atom  x (Å)   y (Å)   z (Å)   Fx (eV/Å)  Fy (eV/Å)  Fz (eV/Å)
O1    -1.287  -1.318  1.601   -0.003     0.019      0.010
C2    -0.143  -1.319  0.754   0.032      0.008      -0.011
C3    -0.059  -2.687  0.108   -0.026     0.017      0.004
C4    0.238   -3.744  1.129   -0.021     -0.018     0.007
C5    1.117   -4.869  0.828   0.013      0.018      -0.006
O6    1.588   -3.764  1.607   0.003      -0.006     0.005
C7    -0.302  -0.206  -0.271  -0.013     -0.022     0.027
O8    -1.492  -0.333  -0.978  0.023      0.027      -0.041
O9    -0.259  0.987   0.488   0.004      0.014      -0.020
C10   -0.111  2.174   -0.184  0.020      0.151      0.038
C11   -0.190  2.304   -1.566  1.412      5.137      3.870
C12   -0.002  3.560   -2.139  0.009      0.059      0.059
C13   0.246   4.675   -1.353  0.006      0.022      -0.018
C14   0.309   4.533   0.031   -0.005     0.013      -0.020
C15   0.132   3.289   0.616   0.013      -0.045     0.074
H16   -1.268  -0.499  2.105   0.001      -0.015     -0.010
H17   0.765   -1.130  1.333   -0.014     0.000      -0.005
H18   -1.003  -2.902  -0.394  0.012      -0.006     0.001
H19   0.733   -2.683  -0.642  0.011      0.002      -0.007
H20   -0.501  -3.866  1.911   0.009      0.000      -0.002
H21   1.011   -5.797  1.375   -0.004     -0.006     0.000
H22   1.554   -4.946  -0.160  -0.004     -0.001     0.002
H23   0.510   -0.210  -0.999  0.000      0.005      -0.015
H24   -2.168  -0.562  -0.329  -0.010     -0.001     0.012
H25   -0.395  1.558   -2.115  -1.468     -5.378     -3.951
H26   -0.064  3.658   -3.215  -0.003     -0.007     0.020
H27   0.383   5.644   -1.809  0.007      0.012      0.003
H28   0.500   5.393   0.657   -0.002     -0.009     -0.002
H29   0.188   3.159   1.688   -0.003     0.010      -0.027